**Enthalpies of isomers of C8H14N2O4, computed (isolated molecules, 298.15 K, machine-learned potential, ±1 kJ/mol)**

| isomer | ΔH relative to the lowest isomer listed (kJ/mol) |
| --- | --- |
| CC(=O)O[C@H]1CCCN(C)[C@H]1[N+](=O)[O-] | 0 |
| CC(=O)O[C@H]1CCCN(C)[C@@H]1[N+](=O)[O-] | 8 |